A distorted molecule, calculated positions (Å), relaxed positions (Å), forces (kcal/mol/Å, ±0.2) and work on the way back, half of force times distance (kcal/mol). Atoms in the order of the SMILES, hydrogens last

# CC(C)[C@H]1COC(=O)C1

21
positions, relaxed positions, forces, work
C -0.002 -1.836 1.198 0.076 -1.668 1.325 115.6 191.4 93.8 26.5
C 0.555 -0.760 0.216 0.603 -0.811 0.181 50.6 -155.0 -13.9 5.4
C 2.045 -0.540 0.399 2.083 -0.506 0.382 10.7 67.1 -57.2 1.8
C -0.187 0.380 0.192 -0.203 0.473 0.046 -88.7 133.5 -124.4 16.0
C 0.230 1.334 -1.145 0.233 1.357 -1.124 -16.2 -10.8 75.4 0.6
O -0.897 2.013 -1.518 -0.913 2.146 -1.476 -48.1 75.7 -50.8 4.4
C -2.176 1.534 -1.183 -2.048 1.555 -1.022 575.8 -285.2 113.0 43.0
O -3.090 1.995 -1.189 -3.133 2.013 -1.225 -507.0 260.2 -46.0 14.1
C -1.668 0.322 -0.267 -1.684 0.293 -0.267 -70.2 -74.4 15.3 1.6
H -0.001 -1.181 2.347 0.149 -1.128 2.271 4.4 -38.8 -62.3 1.7
H 0.750 -2.450 1.355 0.655 -2.586 1.420 52.7 -97.1 11.9 4.5
H -0.943 -1.871 1.121 -0.967 -1.944 1.174 -160.9 -46.7 -25.2 3.0
H 0.387 -1.351 -0.725 0.487 -1.371 -0.753 9.4 19.0 1.4 0.3
H 2.548 0.093 -0.482 2.499 0.062 -0.452 -32.5 -26.0 36.2 1.7
H 2.660 -1.379 0.401 2.660 -1.424 0.477 14.3 -42.0 7.2 1.2
H 2.247 0.061 1.259 2.232 0.078 1.292 1.6 5.4 19.4 0.4
H -0.062 1.015 1.007 -0.105 1.050 0.970 0.3 22.0 39.5 -0.4
H 0.418 0.700 -1.957 0.517 0.752 -1.988 36.4 -22.0 -20.7 1.6
H 0.925 2.110 -0.803 1.040 2.043 -0.885 8.6 -14.8 -16.3 1.7
H -1.928 -0.622 -0.947 -1.844 -0.553 -0.941 21.2 34.6 34.7 2.2
H -2.401 0.231 0.618 -2.335 0.171 0.593 22.0 4.0 -31.1 1.0

Sum of the work: 132.2 kcal/mol. Energy above the relaxed shape: 134.3 kcal/mol